**Computed conformers (isolated molecules, atoms numbered as in the SMILES, hydrogens last, ±0.4 kJ/mol)**

**C#CCCO[SiH2]C#C**

conformer: shape, relative energy (kJ/mol)
1: C2-C3-C4-O5 -179°; C3-C4-O5-Si6 -178°; C4-O5-Si6-C7 58°, 0.0
2: C2-C3-C4-O5 179°; C3-C4-O5-Si6 173°; C4-O5-Si6-C7 -58°, 0.0
3: C2-C3-C4-O5 66°; C3-C4-O5-Si6 -163°; C4-O5-Si6-C7 -63°, 3.0
4: C2-C3-C4-O5 66°; C3-C4-O5-Si6 -168°; C4-O5-Si6-C7 55°, 3.8
5: C2-C3-C4-O5 -63°; C3-C4-O5-Si6 -107°; C4-O5-Si6-C7 54°, 5.1

**C#CCCO[SiH2]C(C)C**

1: C2-C3-C4-O5 -179°; C3-C4-O5-Si6 179°; C4-O5-Si6-C7 179°; O5-Si6-C7-C8 -57°, 0.0
2: C2-C3-C4-O5 -180°; C3-C4-O5-Si6 -180°; C4-O5-Si6-C7 179°; O5-Si6-C7-C8 62°, 0.2
3: C2-C3-C4-O5 -180°; C3-C4-O5-Si6 -175°; C4-O5-Si6-C7 -64°; O5-Si6-C7-C8 -53°, 1.2
4: C2-C3-C4-O5 179°; C3-C4-O5-Si6 103°; C4-O5-Si6-C7 -176°; O5-Si6-C7-C8 -178°, 1.8
5: C2-C3-C4-O5 -178°; C3-C4-O5-Si6 -141°; C4-O5-Si6-C7 -78°; O5-Si6-C7-C8 64°, 2.7

**C#CCCO[SiH2]C(N)=O**

1: C2-C3-C4-O5 65°; C3-C4-O5-Si6 -153°; C4-O5-Si6-C7 74°; O5-Si6-C7-N8 6°; Si6-C7-N8-H17 178°, 0.0
2: C2-C3-C4-O5 63°; C3-C4-O5-Si6 -141°; C4-O5-Si6-C7 127°; O5-Si6-C7-N8 -11°; Si6-C7-N8-H17 -177°, 1.4
3: C2-C3-C4-O5 -58°; C3-C4-O5-Si6 -81°; C4-O5-Si6-C7 95°; O5-Si6-C7-N8 2°; Si6-C7-N8-H17 178°, 1.7
4: C2-C3-C4-O5 -180°; C3-C4-O5-Si6 180°; C4-O5-Si6-C7 -180°; O5-Si6-C7-N8 0°; Si6-C7-N8-H17 180°, 4.5
5: C2-C3-C4-O5 -178°; C3-C4-O5-Si6 -98°; C4-O5-Si6-C7 -180°; O5-Si6-C7-N8 0°; Si6-C7-N8-H17 1°, 6.2